## Computed conformers (gas phase, atoms numbered as in the SMILES, hydrogens last, machine-learned potential, ±0.1 kcal/mol)

### CC(=O)[C@H]1CC[C@H](C(=O)[C@@H]2CCC[C@@H]2C(C)=O)C1

{"conformer": "1", "shape": "C1-C2-C4-C5 176°; C6-C7-C8-O9 -15°; C7-C8-C10-C11 -95°; C13-C14-C15-C16 34°", "relative_energy_kcal_per_mol": 0.00}
{"conformer": "2", "shape": "C1-C2-C4-C5 85°; C6-C7-C8-O9 -83°; C7-C8-C10-C11 -32°; C13-C14-C15-C16 98°", "relative_energy_kcal_per_mol": 0.48}
{"conformer": "3", "shape": "C1-C2-C4-C5 175°; C6-C7-C8-O9 -106°; C7-C8-C10-C11 -119°; C13-C14-C15-C16 40°", "relative_energy_kcal_per_mol": 1.67}
{"conformer": "4", "shape": "C1-C2-C4-C5 75°; C6-C7-C8-O9 -10°; C7-C8-C10-C11 -36°; C13-C14-C15-C16 108°", "relative_energy_kcal_per_mol": 1.78}
{"conformer": "5", "shape": "C1-C2-C4-C5 167°; C6-C7-C8-O9 -93°; C7-C8-C10-C11 169°; C13-C14-C15-C16 63°", "relative_energy_kcal_per_mol": 2.63}

### CC(=O)[C@@H]1CC[C@H](C(=O)O[C@H]2CCO[C@](C)(Br)C2)CC1

{"conformer": "1", "shape": "C1-C2-C4-C5 -49°; C6-C7-C8-O9 -10°; C7-C8-O10-C11 178°; C8-O10-C11-C12 81°; C2 on C4 axial; C8 on C7 equatorial; O10 on C11 equatorial; C16 on C15 equatorial; Br17 on C15 axial", "relative_energy_kcal_per_mol": 0.00}
{"conformer": "2", "shape": "C1-C2-C4-C5 -48°; C6-C7-C8-O9 -23°; C7-C8-O10-C11 177°; C8-O10-C11-C12 159°; C2 on C4 axial; C8 on C7 equatorial; O10 on C11 equatorial; C16 on C15 equatorial; Br17 on C15 axial", "relative_energy_kcal_per_mol": 0.23}
{"conformer": "3", "shape": "C1-C2-C4-C5 175°; C6-C7-C8-O9 121°; C7-C8-O10-C11 178°; C8-O10-C11-C12 82°; C2 on C4 axial; C8 on C7 equatorial; O10 on C11 equatorial; C16 on C15 equatorial; Br17 on C15 axial", "relative_energy_kcal_per_mol": 0.54}
{"conformer": "4", "shape": "C1-C2-C4-C5 174°; C6-C7-C8-O9 -161°; C7-C8-O10-C11 179°; C8-O10-C11-C12 158°; C2 on C4 axial; C8 on C7 equatorial; O10 on C11 equatorial; C16 on C15 equatorial; Br17 on C15 axial", "relative_energy_kcal_per_mol": 1.28}
{"conformer": "5", "shape": "C1-C2-C4-C5 -74°; C6-C7-C8-O9 -98°; C7-C8-O10-C11 -178°; C8-O10-C11-C12 -63°; C2 on C4 axial; C8 on C7 equatorial; O10 on C11 equatorial; C16 on C15 equatorial; Br17 on C15 axial", "relative_energy_kcal_per_mol": 3.63}

### CC(=O)[C@@H]1CC[C@@H](C(=O)O[C@H]2CCO[C@@](C)(Br)C2)CC1

{"conformer": "1", "shape": "C1-C2-C4-C5 -177°; C6-C7-C8-O9 -100°; C7-C8-O10-C11 -175°; C8-O10-C11-C12 163°; C2 on C4 equatorial; C8 on C7 equatorial; O10 on C11 axial; C16 on C15 equatorial; Br17 on C15 axial", "relative_energy_kcal_per_mol": 0.00}
{"conformer": "2", "shape": "C1-C2-C4-C5 -169°; C6-C7-C8-O9 100°; C7-C8-O10-C11 177°; C8-O10-C11-C12 79°", "relative_energy_kcal_per_mol": 3.87}
{"conformer": "3", "shape": "C1-C2-C4-C5 -117°; C6-C7-C8-O9 99°; C7-C8-O10-C11 177°; C8-O10-C11-C12 163°", "relative_energy_kcal_per_mol": 4.64}
{"conformer": "4", "shape": "C1-C2-C4-C5 -59°; C6-C7-C8-O9 -130°; C7-C8-O10-C11 178°; C8-O10-C11-C12 80°; C2 on C4 equatorial; C8 on C7 equatorial; O10 on C11 equatorial; C16 on C15 axial; Br17 on C15 equatorial", "relative_energy_kcal_per_mol": 5.34}
{"conformer": "5", "shape": "C1-C2-C4-C5 83°; C6-C7-C8-O9 105°; C7-C8-O10-C11 178°; C8-O10-C11-C12 82°", "relative_energy_kcal_per_mol": 5.50}

### CC(=O)[C@H]1CC[C@H](C(=O)c2nnno2)CS1

{"conformer": "1", "shape": "C1-C2-C4-C5 180°; C6-C7-C8-O9 -19°; C7-C8-C10-N11 -2°; C2 on C4 equatorial; C8 on C7 equatorial", "relative_energy_kcal_per_mol": 0.00}
{"conformer": "2", "shape": "C1-C2-C4-C5 -57°; C6-C7-C8-O9 -103°; C7-C8-C10-N11 7°; C2 on C4 equatorial; C8 on C7 equatorial", "relative_energy_kcal_per_mol": 0.94}
{"conformer": "3", "shape": "C1-C2-C4-C5 179°; C6-C7-C8-O9 115°; C7-C8-C10-N11 -2°; C2 on C4 equatorial; C8 on C7 equatorial", "relative_energy_kcal_per_mol": 1.14}
{"conformer": "4", "shape": "C1-C2-C4-C5 -179°; C6-C7-C8-O9 -109°; C7-C8-C10-N11 -159°; C2 on C4 equatorial; C8 on C7 equatorial", "relative_energy_kcal_per_mol": 1.71}
{"conformer": "5", "shape": "C1-C2-C4-C5 -89°; C6-C7-C8-O9 115°; C7-C8-C10-N11 -1°; C2 on C4 equatorial; C8 on C7 equatorial", "relative_energy_kcal_per_mol": 2.20}

### CC(=O)[C@H]1CC[C@](C)(CN)CSC1

{"conformer": "1", "shape": "C1-C2-C4-C5 90°; C6-C7-C9-N10 174°; C7-C9-N10-H27 -79°", "relative_energy_kcal_per_mol": 0.00}
{"conformer": "2", "shape": "C1-C2-C4-C5 136°; C6-C7-C9-N10 178°; C7-C9-N10-H27 -154°", "relative_energy_kcal_per_mol": 1.17}
{"conformer": "3", "shape": "C1-C2-C4-C5 -70°; C6-C7-C9-N10 174°; C7-C9-N10-H27 -79°", "relative_energy_kcal_per_mol": 1.21}
{"conformer": "4", "shape": "C1-C2-C4-C5 140°; C6-C7-C9-N10 55°; C7-C9-N10-H27 57°", "relative_energy_kcal_per_mol": 1.38}
{"conformer": "5", "shape": "C1-C2-C4-C5 -44°; C6-C7-C9-N10 55°; C7-C9-N10-H27 -76°", "relative_energy_kcal_per_mol": 1.98}

### CC(=O)[C@H]1CC[C@@](C)(CN)CSC1

{"conformer": "1", "shape": "C1-C2-C4-C5 89°; C6-C7-C9-N10 58°; C7-C9-N10-H27 165°", "relative_energy_kcal_per_mol": 0.00}
{"conformer": "2", "shape": "C1-C2-C4-C5 -166°; C6-C7-C9-N10 -55°; C7-C9-N10-H27 74°", "relative_energy_kcal_per_mol": 0.30}
{"conformer": "3", "shape": "C1-C2-C4-C5 138°; C6-C7-C9-N10 177°; C7-C9-N10-H27 -63°", "relative_energy_kcal_per_mol": 0.38}
{"conformer": "4", "shape": "C1-C2-C4-C5 156°; C6-C7-C9-N10 179°; C7-C9-N10-H27 -162°", "relative_energy_kcal_per_mol": 1.02}
{"conformer": "5", "shape": "C1-C2-C4-C5 -163°; C6-C7-C9-N10 -57°; C7-C9-N10-H27 161°", "relative_energy_kcal_per_mol": 1.18}